Calculated proton affinities (gas phase, 298.15 K, ±2 kJ/mol):

CCC(N)CS(C)(=O)=O:

ion formed	atom	proton affinity (kJ/mol)
CCC([NH3+])CS(C)(=O)=O	N	940.0

CCC(N)Cc1ccc(C(F)(F)F)cc1:

ion formed	atom	proton affinity (kJ/mol)
CCC([NH3+])Cc1ccc(C(F)(F)F)cc1	N	926.8

CCC(N)O:

ion formed	atom	proton affinity (kJ/mol)
CCC([NH3+])O	N	901.7

CCC(N)[Si](C)(C)C:

ion formed	atom	proton affinity (kJ/mol)
CCC([NH3+])[Si](C)(C)C	N	948.9

CCCC(N)CF:

ion formed	atom	proton affinity (kJ/mol)
CCCC([NH3+])CF	N	915.1

CCCC(N)O:

ion formed	atom	proton affinity (kJ/mol)
CCCC([NH3+])O	N	905.6

CN(C)C(N)CCCO:

ion formed	atom	proton affinity (kJ/mol)
C[NH+](C)C(N)CCCO	N	1008.3
CN(C)C([NH3+])CCCO	N	971.9

CN(C)C(N)CCCl:

ion formed	atom	proton affinity (kJ/mol)
C[NH+](C)C(N)CCCl	N	972.0
CN(C)C([NH3+])CCCl	N	937.7

CN(C)C(N)Cc1ccco1:

ion formed	atom	proton affinity (kJ/mol)
C[NH+](C)C(N)Cc1ccco1	N	993.4
CN(C)C([NH3+])Cc1ccco1	N	949.5

CN(C)C(N)Cc1ccncc1:

ion formed	atom	proton affinity (kJ/mol)
C[NH+](C)C(N)Cc1ccncc1	N	978.5
CN(C)C(N)Cc1cc[nH+]cc1	N	968.4
CN(C)C([NH3+])Cc1ccncc1	N	932.5

CN(C)CC(N)C(N)=O:

ion formed	atom	proton affinity (kJ/mol)
C[NH+](C)CC(N)C(N)=O	N	996.5
CN(C)CC([NH3+])C(N)=O	N	954.8

CN(C)CC(N)CC#N:

ion formed	atom	proton affinity (kJ/mol)
C[NH+](C)CC(N)CC#N	N	969.3
CN(C)CC([NH3+])CC#N	N	931.7
CN(C)CC(N)CC#[NH+]	N	828.8